Effects of one substituent (calculated, gas phase, 298.15 K, ±0.5 kcal/mol)

Bond dissociation enthalpy

substituent: molecule; product; bond dissociation enthalpy (kcal/mol)
- tert-butyl: C=CCCC(=N)C(C)(C)C; [CH2]CC=C + CC(C)(C)[C]=N; 86.2
- isopropyl: C=CCCC(=N)C(C)C; [CH2]CC=C + CC(C)[C]=N; 87.1
- chloromethyl: C=CCCC(=N)CCl; [CH2]CC=C + N=[C]CCl; 91.2
- hydroxy: C=CCCC(=N)O; [CH2]CC=C + N=[C]O; 95.4
- nitro: C=CCCC(=N)[N+](=O)[O-]; [CH2]CC=C + N=[C][N+](=O)[O-]; 99.9

- vinyl: C=Cc1ccc2nc(Cl)[nH]c2c1; C=Cc1[c]c2[nH]c(Cl)nc2cc1 + [H]; 113.6
- ethyl: CCc1ccc2nc(Cl)[nH]c2c1; CCc1[c]c2[nH]c(Cl)nc2cc1 + [H]; 113.7
- methoxy: COc1ccc2nc(Cl)[nH]c2c1; COc1[c]c2[nH]c(Cl)nc2cc1 + [H]; 114.0
- chloro: Clc1ccc2nc(Cl)[nH]c2c1; Clc1[c]c2[nH]c(Cl)nc2cc1 + [H]; 115.6
- nitro: O=[N+]([O-])c1ccc2nc(Cl)[nH]c2c1; O=[N+]([O-])c1[c]c2[nH]c(Cl)nc2cc1 + [H]; 116.5

Hydrolysis of the C(=O)-O bond with O

substituent: molecule; product; reaction enthalpy (kcal/mol)
- aminomethyl: COC(=O)NCCN; CO + NCCNC(=O)O; 4.0
- ethyl: CCCNC(=O)OC; CCCNC(=O)O + CO; 4.1
- tert-butyl: COC(=O)NCC(C)(C)C; CC(C)(C)CNC(=O)O + CO; 4.1
- amino: COC(=O)NCN; CO + NCNC(=O)O; 4.2
- trifluoromethyl: COC(=O)NCC(F)(F)F; CO + O=C(O)NCC(F)(F)F; 4.5